Bond strengths (calculated, isolated molecules, 298.15 K, some bonds left out, from a machine-learned potential, ±0.5 kcal/mol)

**N#CC(CCN)CCO**

bond	radicals formed	bond dissociation enthalpy (kcal/mol)
C-C	[C]#N + NCC[CH]CCO	116.7
O-H	N#CC(CCN)CC[O] + hydrogen atom, [H]	106.4
N-H	N#CC(CC[NH])CCO + hydrogen atom, [H]	100.0
C-H	N#CC([CH]CN)CCO + hydrogen atom, [H]	99.8
C-H	N#CC([CH]CO)CCN + hydrogen atom, [H]	98.7
C-O	[CH2]CC(C#N)CCN + hydroxyl radical, [OH]	94.6
C-H	N#CC(C[CH]O)CCN + hydrogen atom, [H]	93.8
C-H	N#CC(C[CH]N)CCO + hydrogen atom, [H]	91.9
C-C	[CH2]C(C#N)CCN + [CH2]O	88.7
C-H	N#C[C](CCN)CCO + hydrogen atom, [H]	86.6
C-N	[CH2]CC(C#N)CCO + amino radical, [NH2]	86.0
C-C	[CH2]C(C#N)CCO + [CH2]N	83.9
C-C	N#C[CH]CCN + [CH2]CO	83.5
C-C	N#C[CH]CCO + [CH2]CN	83.1

**N#Cn1cnnc1B(O)OC(=Cc1onnc1Cl)C(O)=CC(F)F**

bond	radicals formed	bond dissociation enthalpy (kcal/mol)
B-O	N#Cn1cnnc1[B]OC(=Cc1onnc1Cl)C(O)=CC(F)F + hydroxyl radical, [OH]	153.1
C-B	N#Cn1[c]nnc1 + O[B]OC(=Cc1onnc1Cl)C(O)=CC(F)F	137.8
C-H	N#Cn1[c]nnc1B(O)OC(=Cc1onnc1Cl)C(O)=CC(F)F + hydrogen atom, [H]	125.3
C-H	N#Cn1cnnc1B(O)OC(=Cc1onnc1Cl)C(O)=[C]C(F)F + hydrogen atom, [H]	120.2
O-H	N#Cn1cnnc1B([O])OC(=Cc1onnc1Cl)C(O)=CC(F)F + hydrogen atom, [H]	120.0
C-C	N#Cn1cnnc1B(O)O[C]=Cc1onnc1Cl + O[C]=CC(F)F	117.7
C-N	[C]#N + OB(OC(=Cc1onnc1Cl)C(O)=CC(F)F)C1=NN=C[N]1	113.6
C-C	[CH]=C(O)C(=Cc1onnc1Cl)OB(O)c1nncn1C#N + F[CH]F	112.9
B-O	N#Cn1cnnc1[B]O + [O]C(=Cc1onnc1Cl)C(O)=CC(F)F	110.9
C-H	N#Cn1cnnc1B(O)OC(=[C]c1onnc1Cl)C(O)=CC(F)F + hydrogen atom, [H]	108.5
C-O	N#Cn1cnnc1B([O])O + OC([C]=Cc1onnc1Cl)=CC(F)F	105.9
C-F	N#Cn1cnnc1B(O)OC(=Cc1onnc1Cl)C(O)=C[CH]F + fluorine atom, [F]	104.5
C-Cl	N#Cn1cnnc1B(O)OC(=Cc1[c]nno1)C(O)=CC(F)F + chlorine atom, [Cl]	104.3
C-O	N#Cn1cnnc1B(O)OC([C]=CC(F)F)=Cc1onnc1Cl + hydroxyl radical, [OH]	103.2
O-H	N#Cn1cnnc1B(O)OC(=Cc1onnc1Cl)C([O])=CC(F)F + hydrogen atom, [H]	95.1
C-H	N#Cn1cnnc1B(O)OC(=Cc1onnc1Cl)C(O)=C[C](F)F + hydrogen atom, [H]	87.9

**CC(=O)NC1CCC(OC(C)=O)C1**

bond	radicals formed	bond dissociation enthalpy (kcal/mol)
N-H	CC(=O)[N]C1CCC(OC(C)=O)C1 + hydrogen atom, [H]	106.9
C-H	[CH2]C(=O)OC1CCC(NC(C)=O)C1 + hydrogen atom, [H]	98.5
C-O	CC(=O)NC1CCC([O])C1 + acetyl radical, C[C]=O	98.1
C-H	CC(=O)NC1[CH]CC(OC(C)=O)C1 + hydrogen atom, [H]	97.9
C-H	CC(=O)NC1CC[C](OC(C)=O)C1 + hydrogen atom, [H]	97.9
C-H	CC(=O)NC1[CH]C(OC(C)=O)CC1 + hydrogen atom, [H]	97.7
C-H	[CH2]C(=O)NC1CCC(OC(C)=O)C1 + hydrogen atom, [H]	97.7
C-N	acetyl radical, C[C]=O + CC(=O)OC1CCC([NH])C1	96.1
C-H	CC(=O)NC1C[CH]C(OC(C)=O)C1 + hydrogen atom, [H]	96.1
C-N	CC([NH])=O + CC(=O)OC1C[CH]CC1	93.5
C-C	CC(=O)NC1CCC(O[C]=O)C1 + methyl radical, [CH3]	93.0
C-H	CC(=O)N[C]1CCC(OC(C)=O)C1 + hydrogen atom, [H]	92.2
C-O	CC(=O)NC1C[CH]CC1 + CC([O])=O	87.8
C-C	methyl radical, [CH3] + CC(=O)OC1CCC(N[C]=O)C1	87.6

**C#CCC(=O)N(C)CCl**

bond	radicals formed	bond dissociation enthalpy (kcal/mol)
C-H	[C]#CCC(=O)N(C)CCl + hydrogen atom, [H]	133.7
C-C	[C]#C + [CH2]C(=O)N(C)CCl	120.5
C-H	C#CCC(=O)N(C)[CH]Cl + hydrogen atom, [H]	96.2
C-H	C#CCC(=O)N([CH2])CCl + hydrogen atom, [H]	95.7
C-N	C#CCC(=O)[N]CCl + methyl radical, [CH3]	93.7
C-N	C#CC[C]=O + C[N]CCl	93.3
C-N	C#CCC(=O)[N]C + [CH2]Cl	90.3
C-H	C#C[CH]C(=O)N(C)CCl + hydrogen atom, [H]	88.5
C-Cl	C#CCC(=O)N([CH2])C + chlorine atom, [Cl]	79.7
C-C	C#C[CH2] + CN([C]=O)CCl	74.5

**C=Cc1cccc(C(=O)CN(C)C)c1**

bond	radicals formed	bond dissociation enthalpy (kcal/mol)
C-C	vinyl radical, [CH]=C + CN(C)CC(=O)c1c[c]ccc1	116.1
C-H	C=Cc1c[c]cc(C(=O)CN(C)C)c1 + hydrogen atom, [H]	112.7
C-H	C=Cc1[c]ccc(C(=O)CN(C)C)c1 + hydrogen atom, [H]	112.3
C-H	C=Cc1cc[c]c(C(=O)CN(C)C)c1 + hydrogen atom, [H]	112.3
C-H	[CH]=Cc1cccc(C(=O)CN(C)C)c1 + hydrogen atom, [H]	111.1
C-H	C=Cc1[c]c(C(=O)CN(C)C)ccc1 + hydrogen atom, [H]	110.7
C-H	C=[C]c1cccc(C(=O)CN(C)C)c1 + hydrogen atom, [H]	103.7
C-C	C=Cc1c[c]ccc1 + CN(C)C[C]=O	96.3
C-H	[CH2]N(C)CC(=O)c1cccc(C=C)c1 + hydrogen atom, [H]	92.5
C-N	C=Cc1cccc(C(=O)C[N]C)c1 + methyl radical, [CH3]	78.9
C-H	C=Cc1cccc(C(=O)[CH]N(C)C)c1 + hydrogen atom, [H]	77.4
C-C	C=Cc1cccc([C]=O)c1 + [CH2]N(C)C	75.0
C-N	[CH2]C(=O)c1cccc(C=C)c1 + C[N]C	73.0

**CC(=O)NC(C)Cc1ccccc1**

bond	radicals formed	bond dissociation enthalpy (kcal/mol)
C-H	CC(=O)NC(C)Cc1cc[c]cc1 + hydrogen atom, [H]	112.9
C-H	CC(=O)NC(C)Cc1c[c]ccc1 + hydrogen atom, [H]	112.5
C-H	CC(=O)NC(C)Cc1[c]cccc1 + hydrogen atom, [H]	112.2
N-H	CC(=O)[N]C(C)Cc1ccccc1 + hydrogen atom, [H]	106.6
C-C	[CH2]C(C)NC(C)=O + phenyl radical, [c]1ccccc1	104.2
C-H	[CH2]C(Cc1ccccc1)NC(C)=O + hydrogen atom, [H]	102.2
C-H	[CH2]C(=O)NC(C)Cc1ccccc1 + hydrogen atom, [H]	98.5
C-N	CC([NH])=O + C[CH]Cc1ccccc1	97.1
C-N	acetyl radical, C[C]=O + CC([NH])Cc1ccccc1	97.0
C-H	C[C](Cc1ccccc1)NC(C)=O + hydrogen atom, [H]	94.6
C-H	CC(=O)NC(C)[CH]c1ccccc1 + hydrogen atom, [H]	89.1
C-C	methyl radical, [CH3] + CC(Cc1ccccc1)N[C]=O	88.3
C-C	CC(=O)N[CH]Cc1ccccc1 + methyl radical, [CH3]	84.1
C-C	C[CH]NC(C)=O + benzyl radical, [CH2]c1ccccc1	72.5

**C#CC(N)C(=O)OCO**

bond	radicals formed	bond dissociation enthalpy (kcal/mol)
C-H	[C]#CC(N)C(=O)OCO + hydrogen atom, [H]	133.4
O-H	C#CC(N)C(=O)OC[O] + hydrogen atom, [H]	107.6
N-H	C#CC([NH])C(=O)OCO + hydrogen atom, [H]	103.2
C-O	C#CC(N)C(=O)O[CH2] + hydroxyl radical, [OH]	100.9
C-C	[C]#C + N[CH]C(=O)OCO	100.7
C-O	C#CC(N)[C]=O + [O]CO	98.7
C-H	C#CC(N)C(=O)O[CH]O + hydrogen atom, [H]	98.6
C-C	C#C[CH]N + O=[C]OCO	73.2
C-H	C#C[C](N)C(=O)OCO + hydrogen atom, [H]	71.1
C-N	C#C[CH]C(=O)OCO + amino radical, [NH2]	70.2

**COC(CN)OC**

bond	radicals formed	bond dissociation enthalpy (kcal/mol)
N-H	COC(C[NH])OC + hydrogen atom, [H]	100.5
C-H	CO[C](CN)OC + hydrogen atom, [H]	96.0
C-H	[CH2]OC(CN)OC + hydrogen atom, [H]	96.0
C-H	COC([CH]N)OC + hydrogen atom, [H]	91.3
C-O	methoxy radical, C[O] + CO[CH]CN	88.6
C-N	[CH2]C(OC)OC + amino radical, [NH2]	86.9
C-C	CO[CH]OC + [CH2]N	81.8
C-O	methyl radical, [CH3] + COC([O])CN	80.9